# Calculated geometry (gas phase, Å, at the energy minimum)

22
C6H10F2O3S
H -1.2001 -1.4284 -1.2861
H -3.6308 1.1995 0.0550
C -2.8074 1.4877 -0.5974
H 2.9457 -0.8189 -0.9521
H -0.1373 -2.1771 1.1078
S -1.2677 1.2102 0.2642
O -0.1690 1.4163 -0.7255
H 2.1029 1.5200 -0.3700
C -1.4360 -0.6243 0.4312
C 2.3632 -0.6359 -0.0525
H 2.7717 -1.2319 0.7674
O 0.6374 -1.5075 -1.4216
C 2.5309 0.8161 0.3350
F 1.9679 1.0484 1.5556
C -0.0478 -1.1256 0.8248
H -2.8085 0.8936 -1.5065
H -2.8556 2.5506 -0.8167
H 0.3243 -0.5723 1.6841
H -2.1379 -0.7628 1.2563
C 0.9447 -1.0802 -0.3255
F 3.8611 1.0659 0.4700
O -1.9516 -1.2435 -0.6977
SMILES: C[S@](=O)[C@@H](O)CC(=O)CC(F)F